Computed bonds broken and formed (isolated molecules, 298.15 K, bond dissociation enthalpies in kJ/mol, from a machine-learned potential, ±2 kJ/mol)

COc1ccc(C=CC2CC2Cl)cc1 + hydrogen ([H][H]) → chlorocyclopropane (ClC1CC1) + C=Cc1ccc(OC)cc1: ΔH -20.2 kJ/mol
  broken: C-C in COc1ccc(C=CC2CC2Cl)cc1 461.1, H-H in hydrogen ([H][H]) 435.4
  formed: C-H in chlorocyclopropane (ClC1CC1) 452.5, C-H in C=Cc1ccc(OC)cc1 464.2